# Computed reaction enthalpies from bond strengths (gas phase, 298.15 K, bond dissociation enthalpies in kcal/mol, ±0.6 kcal/mol)

CC(C)(C)CCCCC1CC1 + CCl → CCCCCC1CC1 + CC(C)(C)Cl; broken C-C in CC(C)(C)CCCCC1CC1 85.8, C-Cl in CCl 83.6; formed C-C in CCCCCC1CC1 89.4, C-Cl in CC(C)(C)Cl 85.4; ΔH 169.4 - 174.8 = -5.4 kcal/mol